Conformers of CO/C=C(/C)OC(C)=O (calculated, gas phase, atoms numbered as in the SMILES, hydrogens last, from a machine-learned potential, ±0.4 kJ/mol)

{"conformer": "1", "shape": "C1-O2-C3-C4 -133°; C3-C4-O6-C7 64°; C4-O6-C7-C8 -173°", "delta_e_kj_per_mol": 0.00}
{"conformer": "2", "shape": "C1-O2-C3-C4 -170°; C3-C4-O6-C7 96°; C4-O6-C7-C8 -178°", "delta_e_kj_per_mol": 2.17}
{"conformer": "3", "shape": "C1-O2-C3-C4 -24°; C3-C4-O6-C7 111°; C4-O6-C7-C8 176°", "delta_e_kj_per_mol": 6.49}
{"conformer": "4", "shape": "C1-O2-C3-C4 -150°; C3-C4-O6-C7 -69°; C4-O6-C7-C8 -9°", "delta_e_kj_per_mol": 16.69}